## Reaction thermochemistry (computed, gas phase, 298.15 K, ±2 kJ/mol)

{"reaction": "OCc1conn1 + ClCl = OC(Cl)c1conn1 + Cl", "type": "chlorination of a saturated carbon", "delta_h_kj_per_mol": -129, "gibbs_energy_of_reaction_kj_per_mol": -126}
{"reaction": "OCc1conn1 + ClCl = OCc1nnoc1Cl + Cl", "type": "chlorination of the aromatic ring", "delta_h_kj_per_mol": -103, "gibbs_energy_of_reaction_kj_per_mol": -100}
{"reaction": "OCc1conn1 = O=Cc1conn1 + [H][H]", "type": "loss of hydrogen from the alcohol", "delta_h_kj_per_mol": 71, "gibbs_energy_of_reaction_kj_per_mol": 36}
{"reaction": "OCc1conn1 + C = CO + Cc1conn1", "type": "exchange of groups with methane", "delta_h_kj_per_mol": 14, "gibbs_energy_of_reaction_kj_per_mol": 7}
{"reaction": "OCc1conn1 + O[N+](=O)[O-] = O=[N+]([O-])c1onnc1CO + O", "type": "nitration of the aromatic ring with nitric acid", "delta_h_kj_per_mol": -77, "gibbs_energy_of_reaction_kj_per_mol": -69}
{"reaction": "OCc1n[nH]nc1S + C = CO + Cc1n[nH]nc1S", "type": "exchange of groups with methane", "delta_h_kj_per_mol": 19, "gibbs_energy_of_reaction_kj_per_mol": 7}
{"reaction": "OCc1n[nH]nc1S + ClCl = OC(Cl)c1n[nH]nc1S + Cl", "type": "chlorination of a saturated carbon", "delta_h_kj_per_mol": -133, "gibbs_energy_of_reaction_kj_per_mol": -130}
{"reaction": "OCc1n[nH]nc1S = O=Cc1n[nH]nc1S + [H][H]", "type": "loss of hydrogen from the alcohol", "delta_h_kj_per_mol": 63, "gibbs_energy_of_reaction_kj_per_mol": 30}